Conformers of O=CN1CCC(Br)CC1, calculated (gas phase, atoms numbered as in the SMILES, hydrogens last, ±0.004 eV)

conformer: shape | ΔE (eV)
1: O1-C2-N3-C4 175° | 0.000
2: O1-C2-N3-C4 -3° | 0.014
3: O1-C2-N3-C4 -175° | 0.247